**Bonds broken and formed (computed, gas phase, 298.15 K, bond dissociation enthalpies in kJ/mol, machine-learned potential, ±2 kJ/mol)**

C#CC=CC(=O)OC + methane (C) -> CC#CC=CC(=O)OC + hydrogen ([H][H]): ΔH 31.5 kJ/mol
  broken: C-H in C#CC=CC(=O)OC 553.8, C-H in methane (C) 438.0
  formed: C-C in CC#CC=CC(=O)OC 524.9, H-H in hydrogen ([H][H]) 435.4